Bonds broken and formed (computed, isolated molecules, 298.15 K, bond dissociation enthalpies in kJ/mol, ±2 kJ/mol)

Cc1ncn[nH]1 + Cl (hydrogen chloride) → Clc1ncn[nH]1 + C (methane): ΔH 45.8 kJ/mol
  broken: C-C in Cc1ncn[nH]1 468.6, Cl-H in Cl (hydrogen chloride) 431.1
  formed: C-Cl in Clc1ncn[nH]1 415.9, C-H in C (methane) 438.0

CC(C)CS(=O)(=O)NCCO + CCl (chloromethane) → CCO (ethanol) + CC(C)CS(=O)(=O)NCCl: ΔH -4.6 kJ/mol
  broken: C-C in CC(C)CS(=O)(=O)NCCO 349.5, C-Cl in CCl (chloromethane) 349.7
  formed: C-C in CCO (ethanol) 363.9, C-Cl in CC(C)CS(=O)(=O)NCCl 339.9